Conformers (calculated, isolated molecules, atoms numbered as in the SMILES, hydrogens last, machine-learned potential, ±0.4 kJ/mol)

**C=C[C@H](CC#N)C[C@@H](C=C)C(F)(F)F**

conformer,shape,relative energy (kJ/mol)
1,C1-C2-C3-C4 -119°; C2-C3-C4-C5 -67°; C2-C3-C7-C8 179°; C3-C7-C8-C9 55°; C7-C8-C9-C10 -125°,0.0
2,C1-C2-C3-C4 -117°; C2-C3-C4-C5 169°; C2-C3-C7-C8 -166°; C3-C7-C8-C9 62°; C7-C8-C9-C10 -121°,2.8
3,C1-C2-C3-C4 -119°; C2-C3-C4-C5 179°; C2-C3-C7-C8 -58°; C3-C7-C8-C9 169°; C7-C8-C9-C10 -114°,4.0
4,C1-C2-C3-C4 -118°; C2-C3-C4-C5 63°; C2-C3-C7-C8 -59°; C3-C7-C8-C9 166°; C7-C8-C9-C10 -117°,5.6
5,C1-C2-C3-C4 -117°; C2-C3-C4-C5 -67°; C2-C3-C7-C8 176°; C3-C7-C8-C9 62°; C7-C8-C9-C10 21°,6.5

**C=C[C@H](CC#N)C[C@H](C=C)[C@@H]1CO1**

conformer,shape,relative energy (kJ/mol)
1,C1-C2-C3-C4 -116°; C2-C3-C4-C5 -62°; C2-C3-C7-C8 -64°; C3-C7-C8-C9 -64°; C7-C8-C9-C10 116°,0.0
2,C1-C2-C3-C4 -114°; C2-C3-C4-C5 63°; C2-C3-C7-C8 -64°; C3-C7-C8-C9 -63°; C7-C8-C9-C10 116°,2.4
3,C1-C2-C3-C4 11°; C2-C3-C4-C5 174°; C2-C3-C7-C8 -59°; C3-C7-C8-C9 -57°; C7-C8-C9-C10 126°,7.2
4,C1-C2-C3-C4 -119°; C2-C3-C4-C5 -61°; C2-C3-C7-C8 -62°; C3-C7-C8-C9 -62°; C7-C8-C9-C10 -36°,7.9
5,C1-C2-C3-C4 -112°; C2-C3-C4-C5 66°; C2-C3-C7-C8 -171°; C3-C7-C8-C9 -178°; C7-C8-C9-C10 -1°,10.8

**C=C[C@H](CC#N)C[C@@H](C=C)[C@H]1CO1**

conformer,shape,relative energy (kJ/mol)
1,C1-C2-C3-C4 -110°; C2-C3-C4-C5 176°; C2-C3-C7-C8 -65°; C3-C7-C8-C9 172°; C7-C8-C9-C10 3°,0.0
2,C1-C2-C3-C4 -108°; C2-C3-C4-C5 -61°; C2-C3-C7-C8 -63°; C3-C7-C8-C9 175°; C7-C8-C9-C10 -122°,2.3
3,C1-C2-C3-C4 -120°; C2-C3-C4-C5 -69°; C2-C3-C7-C8 176°; C3-C7-C8-C9 60°; C7-C8-C9-C10 129°,3.0
4,C1-C2-C3-C4 -115°; C2-C3-C4-C5 -69°; C2-C3-C7-C8 175°; C3-C7-C8-C9 59°; C7-C8-C9-C10 31°,4.4
5,C1-C2-C3-C4 7°; C2-C3-C4-C5 173°; C2-C3-C7-C8 -64°; C3-C7-C8-C9 176°; C7-C8-C9-C10 1°,6.0

**C=C[C@@H](CC#N)C[C@H](C=C)CCO**

conformer,shape,relative energy (kJ/mol)
1,C1-C2-C3-C4 114°; C2-C3-C4-C5 62°; C2-C3-C7-C8 59°; C3-C7-C8-C9 -176°; C7-C8-C9-C10 -1°,0.0
2,C1-C2-C3-C4 -7°; C2-C3-C4-C5 -63°; C2-C3-C7-C8 173°; C3-C7-C8-C9 -55°; C7-C8-C9-C10 126°,1.2
3,C1-C2-C3-C4 -112°; C2-C3-C4-C5 -170°; C2-C3-C7-C8 71°; C3-C7-C8-C9 -168°; C7-C8-C9-C10 116°,2.6
4,C1-C2-C3-C4 115°; C2-C3-C4-C5 62°; C2-C3-C7-C8 60°; C3-C7-C8-C9 -179°; C7-C8-C9-C10 121°,5.5
5,C1-C2-C3-C4 105°; C2-C3-C4-C5 -176°; C2-C3-C7-C8 79°; C3-C7-C8-C9 -67°; C7-C8-C9-C10 124°,5.8